**Bond dissociation enthalpy by substituent (computed, isolated molecules, 298.15 K, machine-learned potential, ±0.02 eV)**

| substituent | molecule | product | bond dissociation enthalpy (eV) |
| --- | --- | --- | --- |
| methylsulfonyl | CC(=O)OC(C)CS(C)(=O)=O | C[C](CS(C)(=O)=O)OC(C)=O + [H] | 4.220 |
| trimethylsilyl | CC(=O)OC(C)C[Si](C)(C)C | C[C](C[Si](C)(C)C)OC(C)=O + [H] | 4.223 |
| dimethylphosphino | CC(=O)OC(C)CP(C)C | C[C](CP(C)C)OC(C)=O + [H] | 4.237 |
| trifluoromethyl | CC(=O)OC(C)CC(F)(F)F | C[C](CC(F)(F)F)OC(C)=O + [H] | 4.262 |
| 2-furyl | CC(=O)OC(C)Cc1ccco1 | C[C](Cc1ccco1)OC(C)=O + [H] | 4.275 |
| acetamido | CC(=O)NCC(C)OC(C)=O | C[C](CNC(C)=O)OC(C)=O + [H] | 4.277 |
| acetyl | CC(=O)CC(C)OC(C)=O | C[C](CC(C)=O)OC(C)=O + [H] | 4.283 |
| fluoro | CC(=O)OC(C)CF | C[C](CF)OC(C)=O + [H] | 4.294 |
| 4-cyanophenyl | CC(=O)OC(C)Cc1ccc(C#N)cc1 | C[C](Cc1ccc(C#N)cc1)OC(C)=O + [H] | 4.298 |
| 4-chlorophenyl | CC(=O)OC(C)Cc1ccc(Cl)cc1 | C[C](Cc1ccc(Cl)cc1)OC(C)=O + [H] | 4.303 |
| 4-aminophenyl | CC(=O)OC(C)Cc1ccc(N)cc1 | C[C](Cc1ccc(N)cc1)OC(C)=O + [H] | 4.304 |
| phenyl | CC(=O)OC(C)Cc1ccccc1 | C[C](Cc1ccccc1)OC(C)=O + [H] | 4.304 |
| 4-methylphenyl | CC(=O)OC(C)Cc1ccc(C)cc1 | C[C](Cc1ccc(C)cc1)OC(C)=O + [H] | 4.305 |
| cyclopropyl | CC(=O)OC(C)CC1CC1 | C[C](CC1CC1)OC(C)=O + [H] | 4.314 |
| dimethylamino | CC(=O)OC(C)CN(C)C | C[C](CN(C)C)OC(C)=O + [H] | 4.321 |
| difluoromethyl | CC(=O)OC(C)CC(F)F | C[C](CC(F)F)OC(C)=O + [H] | 4.323 |
| methoxymethyl | COCCC(C)OC(C)=O | COCC[C](C)OC(C)=O + [H] | 4.326 |
| isopropenyl | C=C(C)CC(C)OC(C)=O | C=C(C)C[C](C)OC(C)=O + [H] | 4.327 |
| carboxymethyl | CC(=O)OC(C)CCC(=O)O | C[C](CCC(=O)O)OC(C)=O + [H] | 4.333 |
| allyl | C=CCCC(C)OC(C)=O | C=CCC[C](C)OC(C)=O + [H] | 4.334 |